Conformers of C(=N\[C@@H]1CCC[C@@H]2COCC[C@H]21)/c1cncc2ncccc12, calculated (isolated molecules, atoms numbered as in the SMILES, hydrogens last, ±0.004 eV)

conformer: shape | energy above the lowest (eV)
- 1: C1-N2-C3-C4 -117°; N2-C1-C13-C14 -16°; N2 on C3 equatorial; C8 on C7 equatorial; C11 on C12 equatorial; C6 on C7 equatorial; C3 on C12 equatorial | 0.000
- 2: C1-N2-C3-C4 -119°; N2-C1-C13-C14 -19°; N2 on C3 equatorial; C8 on C7 equatorial; C11 on C12 equatorial; C6 on C7 equatorial; C3 on C12 equatorial | 0.001
- 3: C1-N2-C3-C4 -120°; N2-C1-C13-C14 13°; N2 on C3 equatorial; C8 on C7 equatorial; C11 on C12 equatorial; C6 on C7 equatorial; C3 on C12 equatorial | 0.002
- 4: C1-N2-C3-C4 -117°; N2-C1-C13-C14 19°; N2 on C3 equatorial; C8 on C7 equatorial; C11 on C12 equatorial; C6 on C7 equatorial; C3 on C12 equatorial | 0.002
- 5: C1-N2-C3-C4 72°; N2-C1-C13-C14 -177°; N2 on C3 equatorial; C8 on C7 equatorial; C11 on C12 equatorial; C6 on C7 equatorial; C3 on C12 equatorial | 0.043